## Computed interaction energies (isolated molecules, molecules kept rigid in the shapes that they have in contact, zero with the same shapes far apart, ±0.004 eV)

### C#CS and CN, S···N

distance (Å): interaction energy (eV)
- 2.94: -0.130
- 3.14: -0.256
- 3.34: -0.285
- 3.54: -0.268
- 3.74: -0.234
- 4.04: -0.179
- 4.34: -0.131
- 4.84: -0.077
- 5.34: -0.047
- 6.34: -0.019
- 7.34: -0.009
- 9.34: -0.003

### C[C@@H](N)CO and COC=O, O···C

- 2.80: -0.090
- 3.00: -0.192
- 3.20: -0.215
- 3.40: -0.202
- 3.60: -0.177
- 3.90: -0.137
- 4.20: -0.104
- 4.70: -0.065
- 5.20: -0.041
- 6.20: -0.019
- 7.20: -0.010
- 9.20: -0.004

### [C-]#N and C=C, N···C

- 2.96: -0.141
- 3.16: -0.217
- 3.36: -0.234
- 3.56: -0.224
- 3.76: -0.203
- 4.06: -0.165
- 4.36: -0.132
- 4.86: -0.089
- 5.36: -0.061
- 6.36: -0.030
- 7.36: -0.018
- 9.36: -0.009

### C[C@@H](CO)N=O and CCO, O···H

- 1.55: -0.102
- 1.75: -0.261
- 1.95: -0.295
- 2.15: -0.277
- 2.35: -0.241
- 2.65: -0.183
- 2.95: -0.136
- 3.45: -0.082
- 3.95: -0.051
- 4.95: -0.023
- 5.95: -0.012
- 7.95: -0.005